## Computed acidities (isolated molecules, 298.15 K, machine-learned potential, ±0.5 kcal/mol)

### OCCC1=CC(c2cccs2)C1

| ion formed | atom | deprotonation enthalpy (kcal/mol) |
| --- | --- | --- |
| [O-]CCC1=CC(c2cccs2)C1 | O | 367.4 |

### NC(Cc1ccccc1)C(=O)OCCl

| ion formed | atom | deprotonation enthalpy (kcal/mol) |
| --- | --- | --- |
| N[C-](Cc1ccccc1)C(=O)OCCl | C | 355.0 |
| [NH-]C(Cc1ccccc1)C(=O)OCCl | N | 376.8 |

### C#CCCC(=O)ON=Cc1ccccc1

| ion formed | atom | deprotonation enthalpy (kcal/mol) |
| --- | --- | --- |
| C#CC[CH-]C(=O)ON=Cc1ccccc1 | C | 359.9 |
| [C-]#CCCC(=O)ON=Cc1ccccc1 | C | 373.2 |

### FC(F)(F)c1nccc(S)n1

| ion formed | atom | deprotonation enthalpy (kcal/mol) |
| --- | --- | --- |
| FC(F)(F)c1nccc([S-])n1 | S | 322.6 |

### C#Cc1ccc(S)o1

| ion formed | atom | deprotonation enthalpy (kcal/mol) |
| --- | --- | --- |
| C#Cc1ccc([S-])o1 | S | 330.1 |
| [C-]#Cc1ccc(S)o1 | C | 364.4 |

### CC1CC(S(C)(=O)=O)S1

| ion formed | atom | deprotonation enthalpy (kcal/mol) |
| --- | --- | --- |
| [CH2-]S(=O)(=O)C1CC(C)S1 | C | 362.6 |
| CC1C[C-](S(C)(=O)=O)S1 | C | 365.7 |

### O=C(O)N(Br)C(F)(F)F

| ion formed | atom | deprotonation enthalpy (kcal/mol) |
| --- | --- | --- |
| O=C([O-])N(Br)C(F)(F)F | O | 320.8 |